Computed bonds broken and formed (isolated molecules, 298.15 K, bond dissociation enthalpies in kcal/mol, ±0.5 kcal/mol)

N#Cc1ccc([N+](=O)[O-])cc1 + S → O=[N+]([O-])c1ccc(S)cc1 + C#N; broken C-C in N#Cc1ccc([N+](=O)[O-])cc1 131.8, S-H in S 90.9; formed C-S in O=[N+]([O-])c1ccc(S)cc1 88.4, C-H in C#N 126.3; ΔH 222.7 - 214.7 = 8.0 kcal/mol

NC(=O)c1ccc(Cl)cc1 + C → Cc1ccc(C(N)=O)cc1 + Cl; broken C-Cl in NC(=O)c1ccc(Cl)cc1 96.9, C-H in C 104.7; formed C-C in Cc1ccc(C(N)=O)cc1 103.7, Cl-H in Cl 103.0; ΔH 201.6 - 206.7 = -5.1 kcal/mol

NCc1ccc(C(F)(F)F)cc1 + CCl → CCN + FC(F)(F)c1ccc(Cl)cc1; broken C-C in NCc1ccc(C(F)(F)F)cc1 95.9, C-Cl in CCl 83.6; formed C-C in CCN 82.5, C-Cl in FC(F)(F)c1ccc(Cl)cc1 96.7; ΔH 179.5 - 179.2 = 0.3 kcal/mol